Electron affinities of radicals, calculated (isolated molecules, 298.15 K, machine-learned potential, ±0.02 eV):

radical            anion               electron affinity (eV)
[CH2]C(=O)NCN=CCF  [CH2-]C(=O)NCN=CCF  1.933
CC(=O)[N]CN=CCF    CC(=O)[N-]CN=CCF    2.996